## Effects of one substituent (computed, gas phase, 298.15 K, machine-learned potential, ±0.5 kcal/mol)

### Bond dissociation enthalpy

| substituent | molecule | product | bond dissociation enthalpy (kcal/mol) |
| --- | --- | --- | --- |
| hydroxymethyl | CSCCCCO | CS[CH]CCCO + [H] | 91.8 |
| amino | CSCCCN | CS[CH]CCN + [H] | 92.1 |
| nitro | CSCCC[N+](=O)[O-] | CS[CH]CC[N+](=O)[O-] + [H] | 92.2 |
| acetamido | CSCCCNC(C)=O | CS[CH]CCNC(C)=O + [H] | 92.2 |
| carboxymethyl | CSCCCCC(=O)O | CS[CH]CCCC(=O)O + [H] | 92.4 |
| methyl | CCCCSC | CCC[CH]SC + [H] | 92.6 |
| isopropyl | CSCCCC(C)C | CS[CH]CCC(C)C + [H] | 92.6 |
| hydroxy | CSCCCO | CS[CH]CCO + [H] | 92.6 |
| ethyl | CCCCCSC | CCCC[CH]SC + [H] | 92.6 |
| vinyl | C=CCCCSC | C=CCC[CH]SC + [H] | 92.7 |
| bromo | CSCCCBr | CS[CH]CCBr + [H] | 92.7 |
| cyano | CSCCCC#N | CS[CH]CCC#N + [H] | 92.7 |
| tert-butyl | CSCCCC(C)(C)C | CS[CH]CCC(C)(C)C + [H] | 92.7 |
| 2-hydroxyethyl | CSCCCCCO | CS[CH]CCCCO + [H] | 92.7 |
| cyclopropyl | CSCCCC1CC1 | CS[CH]CCC1CC1 + [H] | 92.7 |
| propargyl | C#CCCCCSC | C#CCCC[CH]SC + [H] | 92.7 |
| chloro | CSCCCCl | CS[CH]CCCl + [H] | 92.8 |
| H | CCCSC | CC[CH]SC + [H] | 92.8 |
| mercapto | CSCCCS | CS[CH]CCS + [H] | 92.8 |
| acetoxy | CSCCCOC(C)=O | CS[CH]CCOC(C)=O + [H] | 92.8 |
| aminomethyl | CSCCCCN | CS[CH]CCCN + [H] | 92.8 |
| fluoro | CSCCCF | CS[CH]CCF + [H] | 92.9 |
| dimethylamino | CSCCCN(C)C | CS[CH]CCN(C)C + [H] | 92.9 |
| phenyl | CSCCCc1ccccc1 | CS[CH]CCc1ccccc1 + [H] | 92.9 |
| methylthio | CSCCCSC | CS[CH]CCSC + [H] | 92.9 |
| formyl | CSCCCC=O | CS[CH]CCC=O + [H] | 92.9 |
| fluoromethyl | CSCCCCF | CS[CH]CCCF + [H] | 93.0 |
| ethynyl | C#CCCCSC | C#CCC[CH]SC + [H] | 93.0 |
| allyl | C=CCCCCSC | C=CCCC[CH]SC + [H] | 93.0 |
| carboxy | CSCCCC(=O)O | CS[CH]CCC(=O)O + [H] | 93.0 |
| carbamoyl | CSCCCC(N)=O | CS[CH]CCC(N)=O + [H] | 93.1 |
| trifluoromethyl | CSCCCC(F)(F)F | CS[CH]CCC(F)(F)F + [H] | 93.1 |
| methylsulfonyl | CSCCCS(C)(=O)=O | CS[CH]CCS(C)(=O)=O + [H] | 93.1 |
| methoxy | COCCCSC | COCC[CH]SC + [H] | 93.2 |
| benzyl | CSCCCCc1ccccc1 | CS[CH]CCCc1ccccc1 + [H] | 93.2 |
| methoxycarbonyl | COC(=O)CCCSC | COC(=O)CC[CH]SC + [H] | 93.3 |
| acetyl | CSCCCC(C)=O | CS[CH]CCC(C)=O + [H] | 93.9 |

| substituent | molecule | product | bond dissociation enthalpy (kcal/mol) |
| --- | --- | --- | --- |
| bromo | O=C(O)N1CCC(Br)C1 | O=C(O)N1C[CH]C(Br)C1 + [H] | 96.4 |
| methylsulfonyl | CS(=O)(=O)C1CCN(C(=O)O)C1 | CS(=O)(=O)C1[CH]CN(C(=O)O)C1 + [H] | 97.2 |
| methylthio | CSC1CCN(C(=O)O)C1 | CSC1[CH]CN(C(=O)O)C1 + [H] | 97.7 |
| mercapto | O=C(O)N1CCC(S)C1 | O=C(O)N1C[CH]C(S)C1 + [H] | 97.8 |
| tert-butyl | CC(C)(C)C1CCN(C(=O)O)C1 | CC(C)(C)C1[CH]CN(C(=O)O)C1 + [H] | 98.1 |
| chloro | O=C(O)N1CCC(Cl)C1 | O=C(O)N1C[CH]C(Cl)C1 + [H] | 98.4 |
| carbamoyl | NC(=O)C1CCN(C(=O)O)C1 | NC(=O)C1[CH]CN(C(=O)O)C1 + [H] | 98.7 |
| acetyl | CC(=O)C1CCN(C(=O)O)C1 | CC(=O)C1[CH]CN(C(=O)O)C1 + [H] | 98.9 |
| benzyl | O=C(O)N1CCC(Cc2ccccc2)C1 | O=C(O)N1C[CH]C(Cc2ccccc2)C1 + [H] | 99.0 |
| H | O=C(O)N1CCCC1 | O=C(O)N1C[CH]CC1 + [H] | 99.0 |
| phenyl | O=C(O)N1CCC(c2ccccc2)C1 | O=C(O)N1C[CH]C(c2ccccc2)C1 + [H] | 99.1 |
| hydroxymethyl | O=C(O)N1CCC(CO)C1 | O=C(O)N1C[CH]C(CO)C1 + [H] | 99.1 |
| ethyl | CCC1CCN(C(=O)O)C1 | CCC1[CH]CN(C(=O)O)C1 + [H] | 99.3 |
| aminomethyl | NCC1CCN(C(=O)O)C1 | NCC1[CH]CN(C(=O)O)C1 + [H] | 99.3 |
| formyl | O=CC1CCN(C(=O)O)C1 | O=CC1[CH]CN(C(=O)O)C1 + [H] | 99.3 |
| cyclopropyl | O=C(O)N1CCC(C2CC2)C1 | O=C(O)N1C[CH]C(C2CC2)C1 + [H] | 99.4 |
| isopropyl | CC(C)C1CCN(C(=O)O)C1 | CC(C)C1[CH]CN(C(=O)O)C1 + [H] | 99.4 |
| nitro | O=C(O)N1CCC([N+](=O)[O-])C1 | O=C(O)N1C[CH]C([N+](=O)[O-])C1 + [H] | 99.4 |
| methyl | CC1CCN(C(=O)O)C1 | CC1[CH]CN(C(=O)O)C1 + [H] | 99.4 |
| vinyl | C=CC1CCN(C(=O)O)C1 | C=CC1[CH]CN(C(=O)O)C1 + [H] | 99.5 |
| trifluoromethyl | O=C(O)N1CCC(C(F)(F)F)C1 | O=C(O)N1C[CH]C(C(F)(F)F)C1 + [H] | 99.7 |
| methoxycarbonyl | COC(=O)C1CCN(C(=O)O)C1 | COC(=O)C1[CH]CN(C(=O)O)C1 + [H] | 99.8 |
| dimethylamino | CN(C)C1CCN(C(=O)O)C1 | CN(C)C1[CH]CN(C(=O)O)C1 + [H] | 99.8 |
| carboxy | O=C(O)C1CCN(C(=O)O)C1 | O=C(O)C1[CH]CN(C(=O)O)C1 + [H] | 99.8 |
| hydroxy | O=C(O)N1CCC(O)C1 | O=C(O)N1C[CH]C(O)C1 + [H] | 100.0 |
| acetamido | CC(=O)NC1CCN(C(=O)O)C1 | CC(=O)NC1[CH]CN(C(=O)O)C1 + [H] | 100.0 |
| amino | NC1CCN(C(=O)O)C1 | NC1[CH]CN(C(=O)O)C1 + [H] | 100.0 |
| fluoro | O=C(O)N1CCC(F)C1 | O=C(O)N1C[CH]C(F)C1 + [H] | 100.2 |
| ethynyl | C#CC1CCN(C(=O)O)C1 | C#CC1[CH]CN(C(=O)O)C1 + [H] | 100.3 |
| cyano | N#CC1CCN(C(=O)O)C1 | N#CC1[CH]CN(C(=O)O)C1 + [H] | 100.4 |
| methoxy | COC1CCN(C(=O)O)C1 | COC1[CH]CN(C(=O)O)C1 + [H] | 100.4 |
| acetoxy | CC(=O)OC1CCN(C(=O)O)C1 | CC(=O)OC1[CH]CN(C(=O)O)C1 + [H] | 100.9 |

### Hydration of the carbonyl group with O

| substituent | molecule | product | reaction enthalpy (kcal/mol) |
| --- | --- | --- | --- |
| nitro | O=C(C[N+](=O)[O-])c1cccc(O)c1 | O=[N+]([O-])CC(O)(O)c1cccc(O)c1 | -8.2 |
| methylsulfonyl | CS(=O)(=O)CC(=O)c1cccc(O)c1 | CS(=O)(=O)CC(O)(O)c1cccc(O)c1 | -7.7 |
| fluoro | O=C(CF)c1cccc(O)c1 | Oc1cccc(C(O)(O)CF)c1 | -7.4 |
| methoxycarbonyl | COC(=O)CC(=O)c1cccc(O)c1 | COC(=O)CC(O)(O)c1cccc(O)c1 | -7.3 |
| dimethylamino | CN(C)CC(=O)c1cccc(O)c1 | CN(C)CC(O)(O)c1cccc(O)c1 | -7.1 |
| carboxy | O=C(O)CC(=O)c1cccc(O)c1 | O=C(O)CC(O)(O)c1cccc(O)c1 | -7.0 |
| amino | NCC(=O)c1cccc(O)c1 | NCC(O)(O)c1cccc(O)c1 | -6.9 |
| mercapto | O=C(CS)c1cccc(O)c1 | Oc1cccc(C(O)(O)CS)c1 | -6.8 |
| methoxy | COCC(=O)c1cccc(O)c1 | COCC(O)(O)c1cccc(O)c1 | -6.8 |
| chloro | O=C(CCl)c1cccc(O)c1 | Oc1cccc(C(O)(O)CCl)c1 | -6.7 |
| carbamoyl | NC(=O)CC(=O)c1cccc(O)c1 | NC(=O)CC(O)(O)c1cccc(O)c1 | -6.4 |
| bromo | O=C(CBr)c1cccc(O)c1 | Oc1cccc(C(O)(O)CBr)c1 | -6.3 |
| cyano | N#CCC(=O)c1cccc(O)c1 | N#CCC(O)(O)c1cccc(O)c1 | -5.7 |
| ethynyl | C#CCC(=O)c1cccc(O)c1 | C#CCC(O)(O)c1cccc(O)c1 | -5.5 |
| methylthio | CSCC(=O)c1cccc(O)c1 | CSCC(O)(O)c1cccc(O)c1 | -5.3 |
| acetoxy | CC(=O)OCC(=O)c1cccc(O)c1 | CC(=O)OCC(O)(O)c1cccc(O)c1 | -5.3 |
| vinyl | C=CCC(=O)c1cccc(O)c1 | C=CCC(O)(O)c1cccc(O)c1 | -5.2 |
| acetamido | CC(=O)NCC(=O)c1cccc(O)c1 | CC(=O)NCC(O)(O)c1cccc(O)c1 | -5.1 |
| phenyl | O=C(Cc1ccccc1)c1cccc(O)c1 | Oc1cccc(C(O)(O)Cc2ccccc2)c1 | -4.9 |
| hydroxy | O=C(CO)c1cccc(O)c1 | OCC(O)(O)c1cccc(O)c1 | -4.7 |
| trifluoromethyl | O=C(CC(F)(F)F)c1cccc(O)c1 | Oc1cccc(C(O)(O)CC(F)(F)F)c1 | -4.4 |
| cyclopropyl | O=C(CC1CC1)c1cccc(O)c1 | Oc1cccc(C(O)(O)CC2CC2)c1 | -4.3 |
| aminomethyl | NCCC(=O)c1cccc(O)c1 | NCCC(O)(O)c1cccc(O)c1 | -3.9 |
| benzyl | O=C(CCc1ccccc1)c1cccc(O)c1 | Oc1cccc(C(O)(O)CCc2ccccc2)c1 | -3.6 |
| methyl | CCC(=O)c1cccc(O)c1 | CCC(O)(O)c1cccc(O)c1 | -3.0 |
| hydroxymethyl | O=C(CCO)c1cccc(O)c1 | OCCC(O)(O)c1cccc(O)c1 | -3.0 |
| H | CC(=O)c1cccc(O)c1 | CC(O)(O)c1cccc(O)c1 | -2.8 |
| ethyl | CCCC(=O)c1cccc(O)c1 | CCCC(O)(O)c1cccc(O)c1 | -2.7 |
| isopropyl | CC(C)CC(=O)c1cccc(O)c1 | CC(C)CC(O)(O)c1cccc(O)c1 | -1.9 |
| tert-butyl | CC(C)(C)CC(=O)c1cccc(O)c1 | CC(C)(C)CC(O)(O)c1cccc(O)c1 | -1.0 |